**Conformers (computed, gas phase, atoms numbered as in the SMILES, hydrogens last, ±0.1 kcal/mol)**

C[C@H]1[C@H](F)S[C@H](O[C@@H](Cl)CCO)C[C@H]1S(=O)(=O)[C@H](C=O)C(N)=O:

conformer: shape, ΔE (kcal/mol)
1: S5-C6-O7-C8 66°; C6-O7-C8-Cl9 68°; O7-C8-C10-C11 61°; C8-C10-C11-O12 59°; C10-C11-O12-H35 -99°; C1 on C2 axial; F4 on C3 axial; O7 on C6 axial; S15 on C14 equatorial; hydrogen bond N22-H···O16 2.26 Å, 0.00
2: S5-C6-O7-C8 59°; C6-O7-C8-Cl9 68°; O7-C8-C10-C11 -59°; C8-C10-C11-O12 159°; C10-C11-O12-H35 -80°; C1 on C2 axial; F4 on C3 axial; O7 on C6 axial; S15 on C14 equatorial; hydrogen bond O12-H···O20 2.22 Å; hydrogen bond N22-H···O20 2.00 Å, 1.82
3: S5-C6-O7-C8 56°; C6-O7-C8-Cl9 65°; O7-C8-C10-C11 -55°; C8-C10-C11-O12 76°; C10-C11-O12-H35 -59°; C1 on C2 axial; F4 on C3 axial; O7 on C6 axial; S15 on C14 equatorial; hydrogen bond O12-H···O7 2.16 Å; hydrogen bond N22-H···O16 2.03 Å, 4.85
4: S5-C6-O7-C8 137°; C6-O7-C8-Cl9 -62°; O7-C8-C10-C11 60°; C8-C10-C11-O12 -144°; C10-C11-O12-H35 151°; C1 on C2 axial; F4 on C3 axial; O7 on C6 axial; S15 on C14 equatorial; hydrogen bond O12-H···O16 2.07 Å; hydrogen bond N22-H···O20 2.07 Å, 5.62

CC(=O)OCC#CC=O:

1: C1-C2-O4-C5 -178°; C2-O4-C5-C6 78°, 0.00
2: C1-C2-O4-C5 176°; C2-O4-C5-C6 -77°, 0.07
3: C1-C2-O4-C5 180°; C2-O4-C5-C6 179°, 0.12
4: C1-C2-O4-C5 -6°; C2-O4-C5-C6 -77°, 7.38

CC(C)(C)CCC[N+](=O)[O-]:

1: C1-C2-C5-C6 179°; C2-C5-C6-C7 179°; C5-C6-C7-N8 -62°; C6-C7-N8-O9 -57°, 0.00
2: C1-C2-C5-C6 -61°; C2-C5-C6-C7 180°; C5-C6-C7-N8 180°; C6-C7-N8-O9 -90°, 0.45
3: C1-C2-C5-C6 -67°; C2-C5-C6-C7 -89°; C5-C6-C7-N8 -59°; C6-C7-N8-O9 -62°, 1.77
4: C1-C2-C5-C6 174°; C2-C5-C6-C7 -96°; C5-C6-C7-N8 178°; C6-C7-N8-O9 -84°, 2.19

O=N[C@H](Cc1ccco1)c1ccncc1:

1: O1-N2-C3-C4 -102°; N2-C3-C4-C5 -177°; C3-C4-C5-C6 113°; N2-C3-C10-C11 43°, 0.00
2: O1-N2-C3-C4 -114°; N2-C3-C4-C5 67°; C3-C4-C5-C6 -107°; N2-C3-C10-C11 -127°, 0.64
3: O1-N2-C3-C4 -104°; N2-C3-C4-C5 -178°; C3-C4-C5-C6 -90°; N2-C3-C10-C11 -136°, 0.85
4: O1-N2-C3-C4 10°; N2-C3-C4-C5 176°; C3-C4-C5-C6 -92°; N2-C3-C10-C11 -124°, 1.29

COC(=O)c1ccc2ccc(O)nc2c1:

1: C1-O2-C3-O4 0°; O2-C3-C5-C6 180°; C10-C11-O12-H23 -180°, 0.00
2: C1-O2-C3-O4 0°; O2-C3-C5-C6 0°; C10-C11-O12-H23 180°, 0.33
3: C1-O2-C3-O4 0°; O2-C3-C5-C6 -180°; C10-C11-O12-H23 0°, 5.47

C[C@H]1CCN(C(=O)CC=O)[C@@H](P(C)C)[C@]1(CO)OC(F)(F)F:

1: C4-N5-C6-O7 160°; N5-C6-C8-C9 -65°; C6-C8-C9-O10 13°; N5-C11-P12-C13 -143°; C11-C15-C16-O17 69°; hydrogen bond O17-H···O7 1.94 Å, 0.00
2: C4-N5-C6-O7 159°; N5-C6-C8-C9 89°; C6-C8-C9-O10 -115°; N5-C11-P12-C13 -141°; C11-C15-C16-O17 -60°; hydrogen bond O17-H···O7 2.06 Å, 0.89
3: C4-N5-C6-O7 168°; N5-C6-C8-C9 86°; C6-C8-C9-O10 -114°; N5-C11-P12-C13 -134°; C11-C15-C16-O17 -176°, 0.96
4: C4-N5-C6-O7 161°; N5-C6-C8-C9 -174°; C6-C8-C9-O10 -129°; N5-C11-P12-C13 -144°; C11-C15-C16-O17 -57°; hydrogen bond O17-H···O7 2.05 Å, 1.45
5: C4-N5-C6-O7 -178°; N5-C6-C8-C9 178°; C6-C8-C9-O10 -129°; N5-C11-P12-C13 -84°; C11-C15-C16-O17 78°, 2.56